Conformers (computed, isolated molecules, atoms numbered as in the SMILES, hydrogens last, ±0.004 eV):

CCc1cccc(CC[C@@H]2CCC[C@@H]3CC[C@H]4[C@@H](SC)C[C@]324)c1

| conformer | shape | energy above the lowest (eV) |
| --- | --- | --- |
| 1 | C1-C2-C3-C4 94°; C6-C7-C8-C9 -85°; C7-C8-C9-C10 -177°; C8-C9-C10-C11 -65°; C17-C18-S19-C20 -74°; C9 on C10 equatorial; C15 on C14 equatorial; C21 on C22 equatorial; C17 on C22 axial | 0.000 |
| 2 | C1-C2-C3-C4 -105°; C6-C7-C8-C9 76°; C7-C8-C9-C10 60°; C8-C9-C10-C11 -92°; C17-C18-S19-C20 -74°; C9 on C10 equatorial; C15 on C14 equatorial; C21 on C22 equatorial; C17 on C22 axial | 0.027 |
| 3 | C1-C2-C3-C4 16°; C6-C7-C8-C9 114°; C7-C8-C9-C10 -55°; C8-C9-C10-C11 -63°; C17-C18-S19-C20 175°; C9 on C10 equatorial; C15 on C14 equatorial; C21 on C22 equatorial; C17 on C22 axial | 0.046 |
| 4 | C1-C2-C3-C4 5°; C6-C7-C8-C9 91°; C7-C8-C9-C10 -172°; C8-C9-C10-C11 -62°; C17-C18-S19-C20 178°; C9 on C10 equatorial; C15 on C14 equatorial; C21 on C22 equatorial; C17 on C22 axial | 0.069 |
| 5 | C1-C2-C3-C4 88°; C6-C7-C8-C9 99°; C7-C8-C9-C10 -178°; C8-C9-C10-C11 53°; C17-C18-S19-C20 -71°; C9 on C10 equatorial; C15 on C14 equatorial; C21 on C22 equatorial; C17 on C22 axial | 0.077 |

CN[C@@H]1CCCC[C@H]2C[C@@H](OC(F)(F)F)CC[C@@H]21

| conformer | shape | energy above the lowest (eV) |
| --- | --- | --- |
| 1 | C1-N2-C3-C4 -77°; C9-C10-O11-C12 -129°; C10-O11-C12-F13 -58°; C7 on C8 equatorial; O11 on C10 equatorial; C3 on C18 equatorial | 0.000 |
| 2 | C1-N2-C3-C4 -172°; C9-C10-O11-C12 -106°; C10-O11-C12-F13 177°; C7 on C8 equatorial; O11 on C10 equatorial; C3 on C18 equatorial | 0.002 |
| 3 | C1-N2-C3-C4 -77°; C9-C10-O11-C12 -172°; C10-O11-C12-F13 42°; C7 on C8 equatorial; O11 on C10 equatorial; C3 on C18 equatorial | 0.036 |
| 4 | C1-N2-C3-C4 -63°; C9-C10-O11-C12 -105°; C10-O11-C12-F13 177°; C7 on C8 equatorial; O11 on C10 equatorial; C3 on C18 equatorial | 0.073 |
| 5 | C1-N2-C3-C4 -77°; C9-C10-O11-C12 41°; C10-O11-C12-F13 47°; C7 on C8 equatorial; O11 on C10 equatorial; C3 on C18 equatorial | 0.121 |

CN[C@@H]1CCCC[C@H]2C[C@@H](OC(F)(F)F)CC[C@H]21

| conformer | shape | energy above the lowest (eV) |
| --- | --- | --- |
| 1 | C1-N2-C3-C4 -76°; C9-C10-O11-C12 -104°; C10-O11-C12-F13 -63°; C7 on C8 equatorial; O11 on C10 equatorial; C3 on C18 axial | 0.000 |
| 2 | C1-N2-C3-C4 -76°; C9-C10-O11-C12 -174°; C10-O11-C12-F13 -78°; C7 on C8 equatorial; O11 on C10 equatorial; C3 on C18 axial | 0.034 |
| 3 | C1-N2-C3-C4 -76°; C9-C10-O11-C12 -67°; C10-O11-C12-F13 -163°; C7 on C8 equatorial; O11 on C10 equatorial; C3 on C18 axial | 0.034 |
| 4 | C1-N2-C3-C4 -79°; C9-C10-O11-C12 -169°; C10-O11-C12-F13 -77°; C7 on C8 equatorial; O11 on C10 equatorial; C3 on C18 axial | 0.103 |
| 5 | C1-N2-C3-C4 58°; C9-C10-O11-C12 -131°; C10-O11-C12-F13 63°; C7 on C8 equatorial; O11 on C10 equatorial; C3 on C18 axial | 0.118 |

NCc1cccc(Br)n1

| conformer | shape | energy above the lowest (eV) |
| --- | --- | --- |
| 1 | H10-N1-C2-C3 73°; N1-C2-C3-C4 18° | 0.000 |
| 2 | H10-N1-C2-C3 -57°; N1-C2-C3-C4 180° | 0.016 |
| 3 | H10-N1-C2-C3 175°; N1-C2-C3-C4 61° | 0.127 |

O=C1[C@@H](F)CC[C@@H]1Br

| conformer | shape | energy above the lowest (eV) |
| --- | --- | --- |
| 1 | differs in other angles | 0.000 |
| 2 | differs in other angles | 0.042 |

O=C([C@@H]1CC[C@H]2CCO[C@@H]2CC1)[C@H]1CCCCN1

| conformer | shape | energy above the lowest (eV) |
| --- | --- | --- |
| 1 | O1-C2-C3-C4 24°; O1-C2-C13-C14 -90°; C2 on C13 equatorial | 0.000 |
| 2 | O1-C2-C3-C4 61°; O1-C2-C13-C14 110°; C2 on C13 equatorial | 0.044 |
| 3 | O1-C2-C3-C4 17°; O1-C2-C13-C14 62°; C2 on C13 equatorial | 0.055 |
| 4 | O1-C2-C3-C4 26°; O1-C2-C13-C14 43°; C2 on C13 equatorial | 0.076 |
| 5 | O1-C2-C3-C4 117°; O1-C2-C13-C14 26°; C2 on C13 equatorial | 0.077 |